**Conformers (calculated, isolated molecules, atoms numbered as in the SMILES, hydrogens last, ±0.1 kcal/mol)**

FC(F)COCC(F)(F)F:

conformer: shape, relative energy (kcal/mol)
- 1: F1-C2-C4-O5 -66°; C2-C4-O5-C6 94°; C4-O5-C6-C7 92°; O5-C6-C7-F8 179°, 0.00
- 2: F1-C2-C4-O5 -174°; C2-C4-O5-C6 -83°; C4-O5-C6-C7 -162°; O5-C6-C7-F8 61°, 0.42
- 3: F1-C2-C4-O5 -71°; C2-C4-O5-C6 176°; C4-O5-C6-C7 174°; O5-C6-C7-F8 60°, 0.81
- 4: F1-C2-C4-O5 65°; C2-C4-O5-C6 -76°; C4-O5-C6-C7 -153°; O5-C6-C7-F8 -178°, 1.70

N[C@@H](CO)[C@@H]1C[C@H]1F:

- 1: H9-N1-C2-C3 168°; N1-C2-C3-O4 -56°; C2-C3-O4-H14 40°; N1-C2-C5-C6 155°; hydrogen bond O4-H···N1 2.22 Å, 0.00
- 2: H9-N1-C2-C3 44°; N1-C2-C3-O4 -60°; C2-C3-O4-H14 -72°; N1-C2-C5-C6 30°, 1.63
- 3: H9-N1-C2-C3 160°; N1-C2-C3-O4 -53°; C2-C3-O4-H14 39°; N1-C2-C5-C6 -72°; hydrogen bond O4-H···N1 2.14 Å, 1.72
- 4: H9-N1-C2-C3 80°; N1-C2-C3-O4 56°; C2-C3-O4-H14 -45°; N1-C2-C5-C6 -52°; hydrogen bond O4-H···N1 2.24 Å, 1.85
- 5: H9-N1-C2-C3 54°; N1-C2-C3-O4 -61°; C2-C3-O4-H14 -75°; N1-C2-C5-C6 158°, 1.93

N[C@@H](CO)[C@H]1C[C@@H]1F:

- 1: H9-N1-C2-C3 168°; N1-C2-C3-O4 -56°; C2-C3-O4-H14 41°; N1-C2-C5-C6 81°; hydrogen bond O4-H···N1 2.23 Å, 0.00
- 2: H9-N1-C2-C3 75°; N1-C2-C3-O4 56°; C2-C3-O4-H14 -42°; N1-C2-C5-C6 79°; hydrogen bond O4-H···N1 2.23 Å, 0.26
- 3: H9-N1-C2-C3 79°; N1-C2-C3-O4 57°; C2-C3-O4-H14 63°; N1-C2-C5-C6 -32°, 1.33
- 4: H9-N1-C2-C3 -82°; N1-C2-C3-O4 -54°; C2-C3-O4-H14 40°; N1-C2-C5-C6 -150°; hydrogen bond O4-H···N1 2.16 Å, 1.39
- 5: H9-N1-C2-C3 41°; N1-C2-C3-O4 -59°; C2-C3-O4-H14 -72°; N1-C2-C5-C6 -45°, 1.43

N#C[C@@H](CC(F)F)N=O:

- 1: C2-C3-C4-C5 -62°; C3-C4-C5-F6 -59°; C2-C3-N8-O9 -129°, 0.00
- 2: C2-C3-C4-C5 -60°; C3-C4-C5-F6 -59°; C2-C3-N8-O9 138°, 0.20
- 3: C2-C3-C4-C5 -153°; C3-C4-C5-F6 65°; C2-C3-N8-O9 -115°, 0.66
- 4: C2-C3-C4-C5 -84°; C3-C4-C5-F6 58°; C2-C3-N8-O9 -138°, 0.99
- 5: C2-C3-C4-C5 -165°; C3-C4-C5-F6 -60°; C2-C3-N8-O9 112°, 1.56